## Computed vibrations (gas phase, harmonic)

### N#C[C@@]12NCS[C@@]1(O[C@@H]1CCN1)SCC[C@@H]2C=O, C11H15N3O2S2

Vibrational wavenumbers, cm⁻¹: 58, 69, 81, 105, 117, 131, 142, 144, 165, 196, 217, 232, 254, 266, 288, 342, 354, 370, 392, 423, 434, 512, 531, 535, 550, 608, 630, 639, 667, 676, 709, 787, 797, 818, 855, 906, 918, 929, 942, 955, 958, 971, 991, 1007, 1014, 1043, 1058, 1070, 1080, 1109, 1117, 1138, 1146, 1174, 1191, 1201, 1217, 1243, 1260, 1272, 1276, 1297, 1317, 1321, 1351, 1353, 1382, 1390, 1406, 1428, 1483, 1488, 1490, 1492, 1508, 1536, 1769, 2290, 2951, 3037, 3042, 3048, 3059, 3064, 3087, 3093, 3096, 3112, 3123, 3160, 3164, 3527, 3536
Zero-point energy: 686.0 kJ/mol
Entropy at 298.15 K (vibrations below 60 cm^-1 counted as 60): 545.1 J/(mol K)
Rotational constants (GHz): 0.518, 0.340, 0.328

### N#C[C@@]12NCS[C@@]1(O[C@@H]1CCN1)SCC[C@H]2C=O, C11H15N3O2S2

Vibrational wavenumbers, cm⁻¹: 60, 68, 80, 99, 117, 122, 131, 152, 164, 186, 198, 230, 244, 266, 289, 316, 346, 370, 392, 419, 426, 479, 518, 529, 569, 624, 631, 665, 672, 713, 715, 787, 796, 844, 862, 883, 918, 934, 956, 958, 966, 978, 994, 1009, 1027, 1054, 1058, 1077, 1086, 1113, 1117, 1140, 1155, 1180, 1194, 1209, 1212, 1216, 1247, 1257, 1270, 1296, 1311, 1324, 1350, 1359, 1380, 1390, 1413, 1423, 1434, 1478, 1488, 1490, 1519, 1535, 1775, 2272, 2931, 3026, 3032, 3035, 3044, 3052, 3063, 3083, 3098, 3110, 3123, 3125, 3166, 3522, 3531
Zero-point energy: 684.7 kJ/mol
Entropy at 298.15 K (vibrations below 60 cm^-1 counted as 60): 549.5 J/(mol K)
Rotational constants (GHz): 0.561, 0.308, 0.282